Geometry (calculated, isolated molecules, Å, at the energy minimum):

13
C5H5NO2
C 0.7035 0.8684 0.7370
H -2.2083 -1.8423 -0.3762
C 0.6639 0.1060 -0.5247
C -1.7017 -0.8836 -0.3526
N 2.9147 2.0370 1.4641
O 0.0535 1.3899 -0.4097
H 1.5657 0.0637 -1.1224
H -1.8471 -0.4035 0.6146
C -0.2441 -1.0870 -0.6436
O 0.2372 -2.1453 -0.9745
H 0.0544 0.5862 1.5560
H -2.1251 -0.2134 -1.1003
C 1.9335 1.5240 1.1322
SMILES: CC(=O)[C@H]1O[C@@H]1C#N

15
C5H6O4
C 0.0002 -1.1957 1.9577
H 1.0975 1.4588 -2.2189
H -0.2187 2.6428 -2.0302
O 0.1459 -2.4620 1.5457
H -0.7418 -1.4044 -0.6816
H 0.3259 0.8175 1.2361
C 0.2542 -0.1997 0.8738
O -1.7797 0.6534 -1.8459
C 0.2972 1.8087 -1.5667
O 1.1422 -0.5592 -0.1680
H -0.0527 -3.0221 2.3065
C -0.2386 -0.4646 -0.4924
H 0.7661 2.1176 -0.6342
C -0.6756 0.6858 -1.3526
O -0.3221 -0.8770 3.0705
SMILES: CC(=O)[C@H]1O[C@@H]1C(=O)O

15
C5H5F3O2
C -0.0985 -0.4002 0.8551
H -1.1647 -0.2052 0.8566
C 0.3078 -1.4797 1.8213
C 0.0573 0.3955 -1.5811
F 0.0249 -1.1196 3.0741
F -0.3695 -2.5999 1.5579
H 1.5997 -0.7362 -0.5031
C 0.7110 -0.1411 -0.3391
F 1.6063 -1.7530 1.7585
O 0.2372 -0.1851 -2.6264
C -0.7708 1.6403 -1.4502
H -1.2816 1.8295 -2.3881
H -0.1176 2.4766 -1.2032
H -1.4897 1.5552 -0.6365
O 0.7481 0.7228 0.8042
SMILES: CC(=O)[C@H]1O[C@@H]1C(F)(F)F

16
C5H8O3
H 1.8386 2.3157 0.0912
O -1.2044 1.1511 -0.3427
C -0.3840 0.7110 0.7396
H -2.3838 -0.1685 0.8363
C -1.4713 -0.1319 0.2533
H -0.3659 -1.0997 -1.2882
O 1.5313 -0.6661 0.8130
O -0.7999 -2.4317 0.2574
H -0.5085 1.2634 1.6663
H 1.2616 1.5268 -1.3611
H -2.0319 -1.6607 -1.1398
H 2.8059 0.9968 -0.6236
C 1.0469 0.3684 0.4017
C -1.1564 -1.3493 -0.5739
C 1.8015 1.3580 -0.4299
H 0.0202 -2.1834 0.7004
SMILES: CC(=O)[C@H]1O[C@H]1CO

16
C5H8O3
O 0.8382 -0.7399 -2.9304
O 0.1452 1.0271 -0.5433
H -0.3726 -2.0072 -1.9372
O -1.5893 -0.1510 2.3654
C -0.2055 -0.9333 -1.9963
H -1.1305 -0.4530 -2.3257
H 0.9803 0.2062 -3.0113
C -0.6688 0.2554 1.6916
H 0.7060 1.8260 2.0769
C -0.8164 0.2733 0.1998
H 0.6357 0.5651 3.3376
H 1.4778 0.2858 1.7871
C 0.6227 0.7567 2.2699
H -1.8399 0.3404 -0.1494
C 0.1753 -0.3975 -0.6507
H 1.0418 -0.8540 -0.1840
SMILES: CC(=O)[C@H]1O[C@@H]1CO

13
C4H6O3
C -0.0677 1.4620 -1.3660
H -1.5283 -1.2517 0.9374
H 0.6139 2.2558 -1.0580
O -1.5545 0.5487 0.2627
H -0.9650 1.8914 -1.7983
H 1.0783 -2.2916 0.9985
H 1.6869 0.0160 0.0614
O -0.9212 -2.0089 0.9718
C -0.4227 0.6219 -0.1751
C 0.3370 -1.5046 0.9978
O 0.6011 -0.4200 1.8451
H 0.4555 0.8571 -2.1071
C 0.6864 -0.1761 0.4299
SMILES: CC(=O)[C@H]1O[C@H]1O